Calculated conformers of CC(=O)Oc1cc(OC(C)=O)[nH]n1 (isolated molecules, atoms numbered as in the SMILES, hydrogens last, ±0.1 kcal/mol)

conformer: shape | energy above the lowest (kcal/mol)
1: C1-C2-O4-C5 -180°; C2-O4-C5-C6 -1°; C6-C7-O8-C9 -179°; C7-O8-C9-C10 180°; hydrogen bond N12-H···O11 2.08 Å | 0.00
2: C1-C2-O4-C5 -180°; C2-O4-C5-C6 -42°; C6-C7-O8-C9 -6°; C7-O8-C9-C10 180° | 1.96
3: C1-C2-O4-C5 -6°; C2-O4-C5-C6 115°; C6-C7-O8-C9 -179°; C7-O8-C9-C10 -179°; hydrogen bond N12-H···O11 2.07 Å | 3.30